# Geometry (calculated, gas phase, Å, at the energy minimum)

13
C4H6ClNO
H 1.80 2.08 0.65
H 2.32 0.40 0.92
H 1.96 0.95 -0.71
O -0.59 1.34 1.05
C -1.35 -0.75 -0.85
C 0.25 0.64 0.51
H 0.65 -1.43 -0.20
Cl -1.47 -1.89 -2.17
H -1.84 -0.58 1.08
C -0.14 -0.71 -0.00
H -1.85 0.18 -1.07
C 1.67 1.06 0.33
N -1.41 -1.28 0.47

Structure: CC(=O)[C@H]1N[C@@H]1Cl

13
C4H6FNO
F -2.64 1.11 -0.42
H -1.58 -0.23 -1.50
C 0.70 -0.44 -0.06
N -0.44 1.57 -1.09
H -0.42 1.15 1.03
H 1.69 -0.41 1.83
H 0.26 -1.43 1.78
C -1.45 0.61 -0.84
O 1.12 -0.75 -1.15
H 1.75 -1.97 0.98
C 1.13 -1.12 1.21
H 0.17 1.23 -1.83
C -0.29 0.68 0.07

Structure: CC(=O)[C@H]1N[C@@H]1F

19
C5H9NO3S
H -1.46 -1.64 0.32
H 1.03 1.52 -0.81
N 0.51 1.93 -0.03
H 2.37 -0.37 -0.64
H -1.63 1.83 0.36
C 0.32 0.91 1.00
H 2.88 -1.43 0.69
H -2.34 -1.89 -1.23
O 0.11 -0.45 -1.67
C 1.04 -0.42 1.02
C -0.78 1.23 0.06
H -2.98 -0.73 -0.03
C -2.08 -1.18 -0.45
O 0.51 -1.36 1.56
C 2.42 -0.48 0.45
S -1.16 0.09 -1.24
O -2.01 0.76 -2.18
H 0.21 1.32 2.00
H 3.02 0.35 0.84

Structure: CC(=O)[C@H]1N[C@H]1S(C)(=O)=O

19
C5H9NO3S
C 0.61 1.09 -1.74
H -0.81 -2.37 3.17
C -0.01 2.38 -2.17
H -0.36 -2.84 1.50
N 0.23 -1.19 -0.72
H 0.72 2.98 -2.70
H -0.39 2.91 -1.30
H 1.39 0.12 0.63
O 1.74 0.75 -2.03
H -1.31 0.31 -0.90
H 1.13 -1.27 -1.20
H 0.87 -2.13 2.61
O -2.00 -0.59 1.31
H -0.87 2.17 -2.81
C -0.24 0.18 -0.89
C -0.18 -2.14 2.31
S -0.65 -0.53 1.78
C 0.40 -0.26 0.38
O -0.27 0.43 2.77

Structure: CC(=O)[C@H]1N[C@@H]1S(C)(=O)=O

18
C5H9NO2S
C -1.11 0.15 -0.51
S -1.04 -0.22 1.25
C 2.46 0.90 -0.26
O 0.84 2.51 0.44
C 1.09 1.52 -0.20
H -3.10 -1.35 0.88
H 3.16 1.51 0.29
H 2.42 -0.10 0.19
H 0.50 -1.01 -0.71
C -2.10 -1.67 1.15
C 0.01 0.92 -1.07
H -2.10 -2.12 2.14
N -0.12 -0.52 -1.35
H -1.69 -2.36 0.42
H -0.22 1.55 -1.93
O 0.35 -0.74 1.44
H -2.12 0.25 -0.90
H 2.77 0.79 -1.30

Structure: CC(=O)[C@H]1N[C@H]1[S@@](C)=O

18
C5H9NO2S
C -1.58 1.93 -1.86
S 0.29 -0.45 2.07
H -1.48 2.56 -0.98
H 1.43 -2.49 1.68
C 0.40 -0.31 0.29
C 1.66 -1.59 2.23
O 0.73 0.86 2.62
O 0.12 0.40 -2.55
C -0.86 -0.08 -0.47
H -1.79 0.00 0.08
H -2.62 1.61 -1.92
H -1.32 2.49 -2.75
N -0.22 -1.40 -0.44
H 2.56 -1.10 1.84
H 0.28 -1.51 -1.33
C -0.70 0.73 -1.72
H 1.31 0.15 -0.07
H 1.78 -1.80 3.29

Structure: CC(=O)[C@H]1N[C@@H]1[S@@](C)=O